Conformers of CC(=O)N[C@]12CCCC[C@H]1CCC2 (computed, isolated molecules, atoms numbered as in the SMILES, hydrogens last, machine-learned potential, ±0.4 kJ/mol)

conformer: shape | energy above the lowest (kJ/mol)
1: C1-C2-N4-C5 179°; C2-N4-C5-C6 -66°; N4 on C5 axial; C13 on C5 equatorial; C11 on C10 axial | 0.0
2: C1-C2-N4-C5 179°; C2-N4-C5-C6 65°; N4 on C5 equatorial; C13 on C5 axial; C11 on C10 equatorial | 0.5
3: C1-C2-N4-C5 177°; C2-N4-C5-C6 -63°; N4 on C5 equatorial; C13 on C5 axial; C11 on C10 equatorial | 1.1
4: C1-C2-N4-C5 180°; C2-N4-C5-C6 -64°; N4 on C5 equatorial; C13 on C5 axial; C11 on C10 equatorial | 1.2
5: C1-C2-N4-C5 177°; C2-N4-C5-C6 -176°; N4 on C5 axial; C13 on C5 equatorial; C11 on C10 axial | 2.3